## Conformers, calculated (gas phase, atoms numbered as in the SMILES, hydrogens last, machine-learned potential, ±0.4 kJ/mol)

### C=C[C@@H](C#N)OC/C=C\OC

conformer  shape                                                                                       ΔE (kJ/mol)
1          C1-C2-C3-C4 3°; C2-C3-O6-C7 168°; C3-O6-C7-C8 -68°; O6-C7-C8-C9 103°; C8-C9-O10-C11 171°    0.0
2          C1-C2-C3-C4 2°; C2-C3-O6-C7 154°; C3-O6-C7-C8 78°; O6-C7-C8-C9 -94°; C8-C9-O10-C11 164°     2.5
3          C1-C2-C3-C4 -3°; C2-C3-O6-C7 -62°; C3-O6-C7-C8 -91°; O6-C7-C8-C9 112°; C8-C9-O10-C11 -159°  4.2
4          C1-C2-C3-C4 3°; C2-C3-O6-C7 169°; C3-O6-C7-C8 -178°; O6-C7-C8-C9 121°; C8-C9-O10-C11 -169°  5.9
5          C1-C2-C3-C4 2°; C2-C3-O6-C7 -65°; C3-O6-C7-C8 177°; O6-C7-C8-C9 126°; C8-C9-O10-C11 -165°   7.2

### C=C[C@@H](C#N)OC/C=C/Oc1ccccc1

conformer  shape                                                                                           ΔE (kJ/mol)
1          C1-C2-C3-C4 -1°; C2-C3-O6-C7 -68°; C3-O6-C7-C8 -106°; O6-C7-C8-C9 118°; C8-C9-O10-C11 156°      0.0
2          C1-C2-C3-C4 2°; C2-C3-O6-C7 168°; C3-O6-C7-C8 -176°; O6-C7-C8-C9 -119°; C8-C9-O10-C11 -155°     0.8
3          C1-C2-C3-C4 4°; C2-C3-O6-C7 171°; C3-O6-C7-C8 -175°; O6-C7-C8-C9 -113°; C8-C9-O10-C11 154°      1.7
4          C1-C2-C3-C4 0°; C2-C3-O6-C7 -65°; C3-O6-C7-C8 -176°; O6-C7-C8-C9 -116°; C8-C9-O10-C11 151°      2.3
5          C1-C2-C3-C4 -125°; C2-C3-O6-C7 171°; C3-O6-C7-C8 -176°; O6-C7-C8-C9 -117°; C8-C9-O10-C11 -156°  2.3

### C=C[C@@H](C#N)OC/C=C\[SiH3]

conformer  shape                                                                   ΔE (kJ/mol)
1          C1-C2-C3-C4 3°; C2-C3-O6-C7 170°; C3-O6-C7-C8 -176°; O6-C7-C8-C9 -1°    0.0
2          C1-C2-C3-C4 1°; C2-C3-O6-C7 165°; C3-O6-C7-C8 -74°; O6-C7-C8-C9 124°    2.2
3          C1-C2-C3-C4 -140°; C2-C3-O6-C7 -74°; C3-O6-C7-C8 164°; O6-C7-C8-C9 -3°  3.7
4          C1-C2-C3-C4 3°; C2-C3-O6-C7 169°; C3-O6-C7-C8 176°; O6-C7-C8-C9 129°    4.6
5          C1-C2-C3-C4 1°; C2-C3-O6-C7 -64°; C3-O6-C7-C8 179°; O6-C7-C8-C9 132°    4.8

### C=C[C@@H](C#N)OC/C=C/c1ccc(C#N)cc1

conformer  shape                                                                                          ΔE (kJ/mol)
1          C1-C2-C3-C4 4°; C2-C3-O6-C7 176°; C3-O6-C7-C8 -62°; O6-C7-C8-C9 119°; C8-C9-C10-C11 9°         0.0
2          C1-C2-C3-C4 118°; C2-C3-O6-C7 -178°; C3-O6-C7-C8 -61°; O6-C7-C8-C9 117°; C8-C9-C10-C11 2°      1.1
3          C1-C2-C3-C4 3°; C2-C3-O6-C7 -66°; C3-O6-C7-C8 175°; O6-C7-C8-C9 0°; C8-C9-C10-C11 7°           3.0
4          C1-C2-C3-C4 115°; C2-C3-O6-C7 157°; C3-O6-C7-C8 62°; O6-C7-C8-C9 -125°; C8-C9-C10-C11 -28°     4.4
5          C1-C2-C3-C4 -123°; C2-C3-O6-C7 174°; C3-O6-C7-C8 -173°; O6-C7-C8-C9 -122°; C8-C9-C10-C11 176°  5.8

### C=C[C@@H](C#N)OC/C=C\c1ccc(C#N)cc1

conformer  shape                                                                                        ΔE (kJ/mol)
1          C1-C2-C3-C4 2°; C2-C3-O6-C7 166°; C3-O6-C7-C8 -180°; O6-C7-C8-C9 -99°; C8-C9-C10-C11 38°     0.0
2          C1-C2-C3-C4 1°; C2-C3-O6-C7 -60°; C3-O6-C7-C8 -179°; O6-C7-C8-C9 100°; C8-C9-C10-C11 142°    0.8
3          C1-C2-C3-C4 114°; C2-C3-O6-C7 179°; C3-O6-C7-C8 -69°; O6-C7-C8-C9 112°; C8-C9-C10-C11 -130°  5.5
4          C1-C2-C3-C4 1°; C2-C3-O6-C7 154°; C3-O6-C7-C8 77°; O6-C7-C8-C9 -110°; C8-C9-C10-C11 124°     7.2
5          C1-C2-C3-C4 -124°; C2-C3-O6-C7 173°; C3-O6-C7-C8 -65°; O6-C7-C8-C9 -27°; C8-C9-C10-C11 135°  7.8

### C=C[C@@H](C#N)OC/C=C/c1ccc(Cl)cc1

conformer  shape                                                                                         ΔE (kJ/mol)
1          C1-C2-C3-C4 3°; C2-C3-O6-C7 175°; C3-O6-C7-C8 -63°; O6-C7-C8-C9 117°; C8-C9-C10-C11 -10°      0.0
2          C1-C2-C3-C4 -125°; C2-C3-O6-C7 -180°; C3-O6-C7-C8 -61°; O6-C7-C8-C9 116°; C8-C9-C10-C11 -11°  1.8
3          C1-C2-C3-C4 2°; C2-C3-O6-C7 169°; C3-O6-C7-C8 175°; O6-C7-C8-C9 123°; C8-C9-C10-C11 -13°      5.4
4          C1-C2-C3-C4 3°; C2-C3-O6-C7 170°; C3-O6-C7-C8 178°; O6-C7-C8-C9 124°; C8-C9-C10-C11 8°        5.4